## Isomers (computed, isolated molecules, 298.15 K)

### C13H17NS (±0.7 kcal/mol)

{"isomer": "CSc1cccc2cc(C(C)(C)C)[nH]c12", "enthalpy_above_the_lowest_of_these_kcal_per_mol": 0.0}
{"isomer": "CSc1ccc2c(C(C)(C)C)c[nH]c2c1", "enthalpy_above_the_lowest_of_these_kcal_per_mol": 4.3}
{"isomer": "CSc1cc2cccc(C(C)(C)C)c2[nH]1", "enthalpy_above_the_lowest_of_these_kcal_per_mol": 4.9}
{"isomer": "c1ccc(C[C@H]2CC[C@@H]3SCN[C@H]23)cc1", "enthalpy_above_the_lowest_of_these_kcal_per_mol": 10.8}
{"isomer": "C=C[C@H](Cc1ccccc1)S/C=C\\CN", "enthalpy_above_the_lowest_of_these_kcal_per_mol": 42.2}

### C16H29NO (±0.3 kcal/mol)

{"isomer": "C1CC[C@H]2CCC[C@H](CO[C@@H]3CCNC3)[C@H]2CC1", "enthalpy_above_the_lowest_of_these_kcal_per_mol": 0.0}
{"isomer": "C1CC[C@H]2CCC[C@H](CO[C@H]3CCNC3)[C@@H]2CC1", "enthalpy_above_the_lowest_of_these_kcal_per_mol": 0.2}
{"isomer": "C1CC[C@H]2CCC[C@H](CO[C@H]3CCNC3)[C@H]2CC1", "enthalpy_above_the_lowest_of_these_kcal_per_mol": 0.9}
{"isomer": "C1CC[C@H]2CCC[C@@H](CO[C@H]3CCNC3)[C@H]2CC1", "enthalpy_above_the_lowest_of_these_kcal_per_mol": 1.2}

### C14H11F3O (±0.8 kcal/mol)

{"isomer": "FC(F)(F)c1ccc([C@H]2C[C@@H]2c2ccco2)cc1", "enthalpy_above_the_lowest_of_these_kcal_per_mol": 0.0}
{"isomer": "C#CC/C=C/C(=O)Cc1ccc(C(F)(F)F)cc1", "enthalpy_above_the_lowest_of_these_kcal_per_mol": 21.2}
{"isomer": "C#C/C=C/OCC(=C)c1ccc(C(F)(F)F)cc1", "enthalpy_above_the_lowest_of_these_kcal_per_mol": 41.2}

### C7H16BNO2 (±0.2 kcal/mol)

{"isomer": "C[C@H]1CCNC[C@@H](B(O)O)C1", "enthalpy_above_the_lowest_of_these_kcal_per_mol": 0.0}
{"isomer": "C[C@H]1CCNC[C@H](B(O)O)C1", "enthalpy_above_the_lowest_of_these_kcal_per_mol": 4.1}

### C12H10O4 (±0.3 kcal/mol)

{"isomer": "O=C1OC[C@H](c2ccco2)[C@H]1c1ccco1", "enthalpy_above_the_lowest_of_these_kcal_per_mol": 0.0}
{"isomer": "O=C1OC[C@H](c2ccco2)[C@@H]1c1ccco1", "enthalpy_above_the_lowest_of_these_kcal_per_mol": 1.1}

### C5H6BN3O2S (±0.5 kcal/mol)

{"isomer": "N#CCSc1ccn(B(O)O)n1", "enthalpy_above_the_lowest_of_these_kcal_per_mol": 0.0}
{"isomer": "OB(O)/C=C\\c1ncnc(S)n1", "enthalpy_above_the_lowest_of_these_kcal_per_mol": 7.9}

### C8H16N2O (±0.2 kcal/mol)

{"isomer": "CC(C)[C@H]1[C@H]2C[C@H](NO)N[C@H]21", "enthalpy_above_the_lowest_of_these_kcal_per_mol": 0.0}
{"isomer": "CC(C)[C@H]1[C@@H]2C[C@H](NO)N[C@@H]21", "enthalpy_above_the_lowest_of_these_kcal_per_mol": 1.4}
{"isomer": "CC(C)[C@H]1[C@H]2C[C@@H](NO)N[C@H]21", "enthalpy_above_the_lowest_of_these_kcal_per_mol": 2.0}

### C6H7N (±0.3 kcal/mol)

{"isomer": "C=Cc1ccc[nH]1", "enthalpy_above_the_lowest_of_these_kcal_per_mol": 0.0}
{"isomer": "C=Cc1cc[nH]c1", "enthalpy_above_the_lowest_of_these_kcal_per_mol": 1.5}
{"isomer": "C=Cn1cccc1", "enthalpy_above_the_lowest_of_these_kcal_per_mol": 6.6}
{"isomer": "CC#CCCC#N", "enthalpy_above_the_lowest_of_these_kcal_per_mol": 25.3}
{"isomer": "C#C/C=C\\C=C\\N", "enthalpy_above_the_lowest_of_these_kcal_per_mol": 42.2}
{"isomer": "CCC1=C[C@H]1C#N", "enthalpy_above_the_lowest_of_these_kcal_per_mol": 42.8}
{"isomer": "C#C[C@H]1C[C@H]2N[C@@H]12", "enthalpy_above_the_lowest_of_these_kcal_per_mol": 73.9}
{"isomer": "C#CC[C@H]1C=C1N", "enthalpy_above_the_lowest_of_these_kcal_per_mol": 78.9}